**Conformers (calculated, isolated molecules, atoms numbered as in the SMILES, hydrogens last, from a machine-learned potential, ±0.4 kJ/mol)**

**C=C/C(CO)=N/O**

conformer  shape                                                                                                    ΔE (kJ/mol)
1          C1-C2-C3-C4 -3°; C2-C3-C4-O5 115°; C3-C4-O5-H13 61°; C3-N6-O7-H14 -179°; hydrogen bond O5-H···O7 2.12 Å  0.0
2          C1-C2-C3-C4 8°; C2-C3-C4-O5 69°; C3-C4-O5-H13 -51°; C3-N6-O7-H14 179°                                    9.0
3          C1-C2-C3-C4 151°; C2-C3-C4-O5 119°; C3-C4-O5-H13 60°; C3-N6-O7-H14 178°; hydrogen bond O5-H···O7 2.09 Å  10.0
4          C1-C2-C3-C4 -150°; C2-C3-C4-O5 3°; C3-C4-O5-H13 70°; C3-N6-O7-H14 -178°                                  14.0
5          C1-C2-C3-C4 -165°; C2-C3-C4-O5 0°; C3-C4-O5-H13 177°; C3-N6-O7-H14 -179°                                 14.7

14
C=C/C(CO)=N/O conformer 1, 0.0 kJ/mol
C -0.4801 -2.2305 0.5684
C 0.4604 -1.2883 0.6903
C 0.4052 0.0413 0.0912
C -0.7076 0.4997 -0.8171
O -1.4588 1.5550 -0.2502
N 1.3912 0.8080 0.4026
O 1.2579 2.0675 -0.2114
H -1.3870 -2.0776 0.0028
H -0.3585 -3.1882 1.0513
H 1.3485 -1.4808 1.2783
H -1.4058 -0.3089 -1.0041
H -0.2667 0.7955 -1.7726
H -0.8450 2.2825 -0.1169
H 2.0463 2.5249 0.0874

14
C=C/C(CO)=N/O conformer 2, 9.0 kJ/mol
C 1.2917 -0.8489 -1.4369
C 1.2999 0.0157 -0.4156
C 0.1030 0.4769 0.2853
C -1.2297 -0.1568 -0.0085
O -1.2809 -1.4942 0.4673
N 0.3154 1.4009 1.1544
O -0.8523 1.8101 1.7956
H 0.3756 -1.2651 -1.8344
H 2.2123 -1.1482 -1.9141
H 2.2329 0.4280 -0.0550
H -2.0210 0.3807 0.4986
H -1.4162 -0.1150 -1.0854
H -0.5059 -1.9583 0.1432
H -0.5248 2.4744 2.4056

14
C=C/C(CO)=N/O conformer 3, 10.0 kJ/mol
C 2.3557 0.3770 0.6977
C 1.0624 0.2347 0.9960
C 0.0020 0.0297 0.0005
C -1.2367 -0.7480 0.3757
O -2.4191 0.0161 0.2585
N 0.1814 0.5336 -1.1656
O -0.8915 0.2014 -2.0206
H 2.6966 0.3413 -0.3267
H 3.0879 0.5333 1.4754
H 0.7388 0.2430 2.0292
H -1.2817 -1.6487 -0.2433
H -1.1694 -1.0547 1.4163
H -2.4750 0.2873 -0.6620
H -0.6514 0.6541 -2.8314

14
C=C/C(CO)=N/O conformer 4, 14.0 kJ/mol
C 0.0517 2.2981 -0.3919
C 0.5084 1.0542 -0.5584
C -0.2298 -0.1450 -0.1407
C 0.5167 -1.3893 0.2782
O 1.9212 -1.2274 0.2817
N -1.5112 -0.0905 -0.1529
O -2.0555 -1.3062 0.2996
H -0.9002 2.4818 0.0850
H 0.6231 3.1469 -0.7366
H 1.4766 0.8782 -1.0059
H 0.2956 -2.1904 -0.4249
H 0.1426 -1.7124 1.2513
H 2.1583 -0.6473 1.0074
H -2.9974 -1.1507 0.2081

**C=C/C(CO)=N\O**

conformer  shape                                                                                                   ΔE (kJ/mol)
1          C1-C2-C3-C4 0°; C2-C3-C4-O5 180°; C3-C4-O5-H13 1°; C3-N6-O7-H14 -180°; hydrogen bond O5-H···N6 2.01 Å   0.0
2          C1-C2-C3-C4 -5°; C2-C3-C4-O5 67°; C3-C4-O5-H13 61°; C3-N6-O7-H14 179°                                   2.1
3          C1-C2-C3-C4 13°; C2-C3-C4-O5 66°; C3-C4-O5-H13 -51°; C3-N6-O7-H14 -179°                                 7.3
4          C1-C2-C3-C4 180°; C2-C3-C4-O5 180°; C3-C4-O5-H13 1°; C3-N6-O7-H14 180°; hydrogen bond O5-H···N6 2.01 Å  8.9
5          C1-C2-C3-C4 174°; C2-C3-C4-O5 61°; C3-C4-O5-H13 64°; C3-N6-O7-H14 -179°                                 11.9

14
C=C/C(CO)=N\O conformer 1, 0.0 kJ/mol
C 1.5746 1.4301 0.3765
C 0.7164 0.5447 0.8939
C -0.2243 -0.2243 0.0837
C -0.2736 -0.0472 -1.4120
O -1.2288 -0.8646 -2.0385
N -1.0554 -1.0818 0.5500
O -0.9841 -1.2207 1.9366
H 2.2539 1.9752 1.0145
H 1.6238 1.6351 -0.6837
H 0.6927 0.3644 1.9577
H -0.4892 1.0029 -1.6295
H 0.7170 -0.2678 -1.8197
H -1.6704 -1.3592 -1.3390
H -1.6524 -1.8869 2.1096

14
C=C/C(CO)=N\O conformer 2, 2.1 kJ/mol
C 1.9158 0.2009 0.5909
C 0.8684 0.8236 0.0389
C -0.3622 0.1299 -0.3334
C -0.4872 -1.3638 -0.2146
O -0.4645 -1.8067 1.1347
N -1.4216 0.7058 -0.7843
O -1.2773 2.0943 -0.8704
H 2.8116 0.7510 0.8384
H 1.8938 -0.8529 0.8278
H 0.9028 1.8848 -0.1551
H -1.4023 -1.6699 -0.7219
H 0.3588 -1.8488 -0.6983
H -1.2131 -1.4089 1.5839
H -2.1231 2.3606 -1.2365

14
C=C/C(CO)=N\O conformer 3, 7.3 kJ/mol
C -0.9306 -1.3184 -1.0534
C -0.6223 -0.8952 0.1787
C 0.3407 0.1742 0.4425
C 0.8295 1.0508 -0.6746
O -0.2020 1.8594 -1.2187
N 0.8093 0.4615 1.6039
O 0.3169 -0.3884 2.5994
H -1.6470 -2.1125 -1.2008
H -0.4673 -0.9055 -1.9399
H -1.0890 -1.3499 1.0394
H 1.5793 1.7277 -0.2771
H 1.2938 0.4381 -1.4533
H -0.9469 1.2938 -1.4332
H 0.7356 -0.0354 3.3870

14
C=C/C(CO)=N\O conformer 4, 8.9 kJ/mol
C 1.8380 1.0245 -0.7944
C 1.1176 -0.0697 -0.5172
C -0.2097 -0.1648 0.0900
C -0.7440 -1.5652 0.2654
O -2.0131 -1.6203 0.8561
N -1.0039 0.7527 0.4989
O -0.5159 2.0464 0.3388
H 2.8107 0.9111 -1.2510
H 1.4879 2.0185 -0.5806
H 1.5439 -1.0366 -0.7626
H -0.7711 -2.0420 -0.7199
H -0.0276 -2.1261 0.8741
H -2.2785 -0.7069 1.0141
H -1.2343 2.5784 0.6882

**C=C/C(COC(C)=O)=N/O**

conformer  shape                                                                                       ΔE (kJ/mol)
1          C1-C2-C3-C4 3°; C2-C3-C4-O5 78°; C3-C4-O5-C6 -123°; C4-O5-C6-C7 -179°; C3-N9-O10-H19 -180°  0.0
2          C1-C2-C3-C4 -1°; C2-C3-C4-O5 77°; C3-C4-O5-C6 -177°; C4-O5-C6-C7 -179°; C3-N9-O10-H19 180°  1.1
3          C1-C2-C3-C4 8°; C2-C3-C4-O5 39°; C3-C4-O5-C6 68°; C4-O5-C6-C7 -178°; C3-N9-O10-H19 176°     2.2
4          C1-C2-C3-C4 150°; C2-C3-C4-O5 -9°; C3-C4-O5-C6 -80°; C4-O5-C6-C7 180°; C3-N9-O10-H19 179°   7.4
5          C1-C2-C3-C4 153°; C2-C3-C4-O5 -4°; C3-C4-O5-C6 -179°; C4-O5-C6-C7 179°; C3-N9-O10-H19 178°  8.5

19
C=C/C(COC(C)=O)=N/O conformer 1, 0.0 kJ/mol
C 0.5480 0.1942 -2.2971
C 1.3694 -0.5470 -1.5457
C 1.5356 -0.3967 -0.1028
C 0.7098 0.5880 0.6733
O -0.5945 0.0175 0.8820
C -1.6536 0.7165 0.4277
C -2.9299 0.0026 0.7551
O -1.5732 1.7707 -0.1484
N 2.4176 -1.1714 0.4247
O 2.5276 -0.9987 1.8050
H -0.0723 0.9765 -1.8824
H 0.4830 0.0224 -3.3610
H 1.9755 -1.3238 -1.9931
H 1.1436 0.7638 1.6503
H 0.6110 1.5248 0.1318
H -3.7426 0.4382 0.1853
H -2.8330 -1.0587 0.5441
H -3.1321 0.1149 1.8190
H 3.2098 -1.6341 2.0320

19
C=C/C(COC(C)=O)=N/O conformer 2, 1.1 kJ/mol
C 1.6377 1.2598 -1.6473
C 1.1461 1.9691 -0.6269
C -0.0465 1.6038 0.1312
C -0.8358 0.3790 -0.2190
O -0.0999 -0.7443 0.2947
C -0.6421 -1.9432 0.0021
C 0.1645 -3.0543 0.6031
O -1.6404 -2.0709 -0.6573
N -0.3404 2.3997 1.0986
O -1.4712 1.9904 1.8031
H 2.5292 1.5831 -2.1625
H 1.1754 0.3439 -1.9867
H 1.6380 2.8746 -0.2973
H -1.8239 0.4030 0.2269
H -0.9401 0.2808 -1.2979
H 1.1884 -3.0030 0.2390
H -0.2820 -4.0058 0.3388
H 0.1922 -2.9390 1.6843
H -1.5491 2.6733 2.4729

19
C=C/C(COC(C)=O)=N/O conformer 3, 2.2 kJ/mol
C 1.6262 -1.5429 0.5698
C 1.8359 -0.4995 -0.2407
C 0.8546 0.0968 -1.1445
C -0.6010 -0.2901 -1.1425
O -1.1144 -0.5134 0.1759
C -1.2028 0.5957 0.9420
C -1.6972 0.2542 2.3140
O -0.9090 1.6920 0.5465
N 1.3527 0.9417 -1.9763
O 0.3955 1.4462 -2.8571
H 0.6665 -2.0304 0.6467
H 2.4340 -1.9282 1.1739
H 2.8146 -0.0407 -0.2948
H -0.7357 -1.2392 -1.6570
H -1.1793 0.4814 -1.6391
H -1.7902 1.1614 2.8996
H -2.6570 -0.2531 2.2465
H -0.9936 -0.4267 2.7893
H 0.9001 2.0949 -3.3521

19
C=C/C(COC(C)=O)=N/O conformer 4, 7.4 kJ/mol
C 0.3152 -1.3094 2.3161
C -0.3201 -0.4717 1.4944
C 0.2533 0.7987 1.0323
C -0.1085 1.3567 -0.3190
O -0.8647 0.4276 -1.0979
C -0.1302 -0.5352 -1.7018
C -1.0098 -1.4627 -2.4828
O 1.0648 -0.6108 -1.6029
N 1.0366 1.4256 1.8292
O 1.5007 2.6088 1.2299
H -0.1567 -2.2217 2.6491
H 1.3153 -1.0939 2.6629
H -1.3066 -0.7135 1.1216
H -0.7448 2.2311 -0.2045
H 0.7969 1.6439 -0.8472
H -1.6970 -1.9656 -1.8050
H -0.3959 -2.1926 -2.9973
H -1.6039 -0.8957 -3.1956
H 2.0554 2.9804 1.9184

**C=C/C(CSC)=N/O**

conformer  shape                                                                    ΔE (kJ/mol)
1          C1-C2-C3-C4 -2°; C2-C3-C4-S5 77°; C3-C4-S5-C6 63°; C3-N7-O8-H17 -177°    0.0
2          C1-C2-C3-C4 1°; C2-C3-C4-S5 102°; C3-C4-S5-C6 -75°; C3-N7-O8-H17 180°    6.1
3          C1-C2-C3-C4 -4°; C2-C3-C4-S5 83°; C3-C4-S5-C6 174°; C3-N7-O8-H17 180°    7.1
4          C1-C2-C3-C4 157°; C2-C3-C4-S5 73°; C3-C4-S5-C6 63°; C3-N7-O8-H17 179°    8.6
5          C1-C2-C3-C4 -159°; C2-C3-C4-S5 69°; C3-C4-S5-C6 60°; C3-N7-O8-H17 -177°  9.9

17
C=C/C(CSC)=N/O conformer 1, 0.0 kJ/mol
C 0.9264 -0.8645 2.3580
C 1.3437 -0.8699 1.0888
C 0.4739 -0.7207 -0.0768
C -1.0113 -0.5940 0.0611
S -1.5265 1.0641 0.5830
C -0.9400 2.0259 -0.8210
N 1.0998 -0.7172 -1.2029
O 0.2340 -0.5776 -2.2950
H -0.1105 -0.7180 2.6231
H 1.6306 -0.9899 3.1666
H 2.3932 -0.9919 0.8557
H -1.5032 -0.8532 -0.8710
H -1.3672 -1.2636 0.8424
H -1.4385 1.7187 -1.7364
H 0.1370 1.9260 -0.9364
H -1.1822 3.0631 -0.6030
H 0.8406 -0.6374 -3.0362

17
C=C/C(CSC)=N/O conformer 2, 6.1 kJ/mol
C 1.7333 -0.3797 1.2835
C 0.8056 0.5807 1.3536
C -0.0204 1.0499 0.2444
C 0.0731 0.4786 -1.1365
S -1.2627 -0.6838 -1.5256
C -0.7333 -2.1153 -0.5706
N -0.8280 2.0041 0.5584
O -1.5776 2.4214 -0.5406
H 2.3021 -0.6558 2.1583
H 1.9503 -0.9118 0.3688
H 0.6200 1.0880 2.2916
H 1.0311 -0.0108 -1.2966
H -0.0295 1.2798 -1.8646
H 0.2330 -2.4808 -0.9138
H -1.4809 -2.8869 -0.7393
H -0.6905 -1.8904 0.4921
H -2.1255 3.1127 -0.1631

17
C=C/C(CSC)=N/O conformer 3, 7.1 kJ/mol
C -1.1789 0.1489 -2.3270
C -1.7556 -0.3951 -1.2510
C -1.0756 -0.6348 0.0184
C 0.3870 -0.3622 0.1849
S 0.6511 1.4002 0.5283
C 2.4223 1.3234 0.8354
N -1.8331 -1.0883 0.9558
O -1.1371 -1.2817 2.1495
H -0.1482 0.4744 -2.3225
H -1.7442 0.3006 -3.2339
H -2.7983 -0.6840 -1.2701
H 0.9190 -0.6332 -0.7266
H 0.7748 -0.9412 1.0185
H 2.9579 0.9824 -0.0484
H 2.7483 2.3312 1.0806
H 2.6370 0.6664 1.6759
H -1.8264 -1.6069 2.7323

17
C=C/C(CSC)=N/O conformer 4, 8.6 kJ/mol
C 0.1074 2.0627 -2.0435
C -0.1573 0.8325 -1.5986
C -0.4226 0.4978 -0.1906
C -1.1890 -0.7570 0.1002
S -0.1606 -2.2206 -0.1932
C 1.1162 -1.9421 1.0451
N 0.0584 1.2828 0.7038
O -0.2856 0.8777 2.0048
H 0.1439 2.9033 -1.3658
H 0.2947 2.2417 -3.0915
H -0.2064 -0.0012 -2.2879
H -2.0216 -0.8514 -0.5957
H -1.5689 -0.7657 1.1162
H 0.6892 -1.9403 2.0446
H 1.8211 -2.7644 0.9505
H 1.6334 -1.0026 0.8631
H 0.1478 1.5468 2.5385

**C=C/C(CSC)=N\O**

conformer  shape                                                                     ΔE (kJ/mol)
1          C1-C2-C3-C4 2°; C2-C3-C4-S5 -75°; C3-C4-S5-C6 -65°; C3-N7-O8-H17 -179°    0.0
2          C1-C2-C3-C4 -2°; C2-C3-C4-S5 73°; C3-C4-S5-C6 178°; C3-N7-O8-H17 -180°    7.3
3          C1-C2-C3-C4 -175°; C2-C3-C4-S5 -67°; C3-C4-S5-C6 -65°; C3-N7-O8-H17 179°  7.8
4          C1-C2-C3-C4 -14°; C2-C3-C4-S5 -84°; C3-C4-S5-C6 86°; C3-N7-O8-H17 178°    11.1

17
C=C/C(CSC)=N\O conformer 1, 0.0 kJ/mol
C -1.6080 -0.0763 1.9215
C -1.6296 -0.2086 0.5911
C -0.4666 -0.5996 -0.2038
C 0.8535 -0.9201 0.4275
S 1.7530 0.5436 1.0075
C 2.0451 1.3433 -0.5779
N -0.4689 -0.7004 -1.4878
O -1.7097 -0.3676 -2.0480
H -0.7085 -0.2204 2.5021
H -2.5018 0.2032 2.4595
H -2.5425 -0.0312 0.0440
H 1.4690 -1.4528 -0.2946
H 0.7210 -1.5519 1.3046
H 1.1069 1.5952 -1.0654
H 2.5994 2.2550 -0.3699
H 2.6364 0.7019 -1.2279
H -1.5490 -0.5132 -2.9824

17
C=C/C(CSC)=N\O conformer 2, 7.3 kJ/mol
C 0.8893 -0.2992 -2.1546
C 0.2026 -1.2364 -1.4920
C -0.1947 -1.1051 -0.0923
C 0.1808 0.0947 0.7230
S -0.7903 1.5530 0.2468
C -0.1041 2.6915 1.4596
N -0.8636 -1.9920 0.5585
O -1.1907 -3.0981 -0.2324
H 1.1669 0.6400 -1.6977
H 1.1697 -0.4515 -3.1864
H -0.0824 -2.1528 -1.9854
H 1.2404 0.3218 0.5963
H -0.0154 -0.1278 1.7697
H 0.9622 2.8366 1.2968
H -0.6141 3.6432 1.3343
H -0.2768 2.3268 2.4703
H -1.6798 -3.6448 0.3855

17
C=C/C(CSC)=N\O conformer 3, 7.8 kJ/mol
C 0.1506 1.4607 2.2339
C 0.4045 1.2394 0.9371
C 0.6628 -0.0283 0.2498
C 1.0256 0.0552 -1.2051
S -0.3477 0.6501 -2.2234
C -1.4933 -0.7165 -1.9772
N 0.6039 -1.2352 0.6915
O 0.2426 -1.3127 2.0390
H 0.0027 2.4770 2.5708
H 0.0909 0.6704 2.9601
H 0.4389 2.0946 0.2725
H 1.3539 -0.9194 -1.5590
H 1.8289 0.7762 -1.3565
H -2.3862 -0.4843 -2.5519
H -1.0617 -1.6462 -2.3412
H -1.7573 -0.8202 -0.9277
H 0.2410 -2.2608 2.1873

17
C=C/C(CSC)=N\O conformer 4, 11.1 kJ/mol
C -1.8028 0.5690 -0.1761
C -0.9973 0.5332 0.8907
C 0.4613 0.6229 0.8266
C 1.2242 0.4625 -0.4546
S 1.5725 -1.2610 -0.9041
C 0.0858 -1.7365 -1.8020
N 1.2084 0.8347 1.8528
O 0.4714 0.9489 3.0377
H -2.8749 0.5204 -0.0552
H -1.4266 0.6576 -1.1849
H -1.4225 0.4663 1.8808
H 2.2028 0.9182 -0.3218
H 0.7309 0.9555 -1.2911
H 0.2867 -2.7246 -2.2103
H -0.7814 -1.7899 -1.1503
H -0.1036 -1.0515 -2.6266
H 1.1651 1.0743 3.6883

**C=CC/C(=N/O)C(F)(F)F**

conformer  shape                                                                     ΔE (kJ/mol)
1          C1-C2-C3-C4 117°; C2-C3-C4-N5 104°; C4-N5-O6-H16 -179°; C3-C4-C7-F8 114°  0.0
2          C1-C2-C3-C4 15°; C2-C3-C4-N5 -105°; C4-N5-O6-H16 180°; C3-C4-C7-F8 2°     0.5
3          C1-C2-C3-C4 113°; C2-C3-C4-N5 -110°; C4-N5-O6-H16 179°; C3-C4-C7-F8 3°    1.0
4          C1-C2-C3-C4 124°; C2-C3-C4-N5 -2°; C4-N5-O6-H16 180°; C3-C4-C7-F8 1°      1.9

16
C=CC/C(=N/O)C(F)(F)F conformer 1, 0.0 kJ/mol
C 0.4517 -2.5592 0.4776
C 0.5685 -1.3108 0.9219
C 1.1089 -0.1727 0.1010
C 0.0693 0.8870 -0.1245
N 0.1572 1.9615 0.5598
O -0.8813 2.8489 0.3141
C -1.0564 0.6281 -1.1116
F -2.2415 0.5607 -0.5080
F -1.1201 1.5726 -2.0486
F -0.8629 -0.5352 -1.7426
H 0.7410 -2.8240 -0.5306
H 0.0606 -3.3445 1.1075
H 0.2590 -1.0621 1.9305
H 1.9356 0.3076 0.6230
H 1.4722 -0.5454 -0.8559
H -0.6618 3.5875 0.8864

16
C=CC/C(=N/O)C(F)(F)F conformer 2, 0.5 kJ/mol
C -1.5033 -0.1553 -1.5428
C -0.5670 -1.0930 -1.4203
C 0.6857 -0.9699 -0.5944
C 0.6562 0.1664 0.3783
N 1.3448 1.2060 0.1036
O 1.2295 2.2025 1.0627
C -0.1869 0.0465 1.6373
F -0.7755 -1.1524 1.6904
F -1.1510 0.9647 1.6858
F 0.5548 0.1670 2.7378
H -2.3691 -0.3190 -2.1668
H -1.4360 0.7947 -1.0301
H -0.6764 -2.0275 -1.9570
H 1.5464 -0.8214 -1.2469
H 0.8498 -1.9017 -0.0515
H 1.7978 2.8924 0.7138

16
C=CC/C(=N/O)C(F)(F)F conformer 3, 1.0 kJ/mol
C -2.4139 -1.2317 0.1217
C -1.5970 -0.2450 0.4830
C -0.1859 -0.4768 0.9494
C 0.8337 0.0738 -0.0065
N 1.5342 -0.7612 -0.6707
O 2.4236 -0.1488 -1.5433
C 0.9816 1.5772 -0.1593
F 0.1593 2.2080 0.6913
F 2.2165 1.9882 0.1175
F 0.6696 1.9892 -1.3857
H -2.0935 -2.2648 0.1478
H -3.4218 -1.0303 -0.2097
H -1.9406 0.7813 0.4448
H -0.0382 -0.0169 1.9283
H 0.0058 -1.5441 1.0386
H 2.8666 -0.8980 -1.9474

16
C=CC/C(=N/O)C(F)(F)F conformer 4, 1.9 kJ/mol
C 1.8671 -0.0958 -2.1455
C 0.7295 -0.4797 -1.5724
C 0.5888 -0.7173 -0.1023
C -0.5024 0.0941 0.5362
N -1.1681 0.9147 -0.1780
O -2.1447 1.5886 0.5431
C -0.7664 -0.1077 2.0187
F 0.0846 -1.0137 2.5179
F -0.5954 1.0145 2.7134
F -1.9980 -0.5583 2.2494
H 1.9371 0.0415 -3.2142
H 2.7571 0.0929 -1.5596
H -0.1509 -0.6487 -2.1786
H 0.3729 -1.7721 0.0893
H 1.5306 -0.5052 0.4072
H -2.5416 2.1523 -0.1243